**Isomers (calculated, gas phase, 298.15 K)**

C9H7F3O (±0.02 eV):

| isomer | ΔH relative to the lowest isomer listed (eV) |
| --- | --- |
| CC(=O)c1ccc(C(F)(F)F)cc1 | 0.000 |
| O/C(=C\c1ccccc1)C(F)(F)F | 0.618 |
| C=C/C=C(\C#CC)C(=O)C(F)(F)F | 2.953 |

C15H15ClN2O3 (±0.04 eV):

| isomer | ΔH relative to the lowest isomer listed (eV) |
| --- | --- |
| COC(=O)c1cc(COc2ccccc2Cl)ccc1NN | 0.000 |
| O=C(c1nnco1)[C@H]1CCCC[C@@H]1Oc1cccc(Cl)c1 | 0.063 |

C7H13NO2S (±0.009 eV):

| isomer | ΔH relative to the lowest isomer listed (eV) |
| --- | --- |
| NC(=O)[C@H]1CC[C@H](S)C[C@H]1O | 0.000 |
| NC(=O)[C@H]1CC[C@H](S)C[C@@H]1O | 0.021 |
| NC(=O)[C@H]1CC[C@@H](S)C[C@H]1O | 0.060 |
| NC(=O)[C@H]1CC[C@@H](S)C[C@@H]1O | 0.068 |

C12H14FN (±0.01 eV):

| isomer | ΔH relative to the lowest isomer listed (eV) |
| --- | --- |
| Nc1ccc(/C=C(\CF)C2CC2)cc1 | 0.000 |
| Nc1ccc(/C=C(/CF)C2CC2)cc1 | 0.005 |

C11H14OS (±0.01 eV):

| isomer | ΔH relative to the lowest isomer listed (eV) |
| --- | --- |
| COc1cccc(/C=C/CSC)c1 | 0.000 |
| COc1cccc(/C=C\CSC)c1 | 0.080 |

C14H13NO (±0.011 eV):

| isomer | ΔH relative to the lowest isomer listed (eV) |
| --- | --- |
| N#Cc1ccc(/C=C/C(=O)CC2CC2)cc1 | 0.000 |
| N#Cc1ccc(/C=C\C(=O)CC2CC2)cc1 | 0.170 |

C7H12O (±0.016 eV):

| isomer | ΔH relative to the lowest isomer listed (eV) |
| --- | --- |
| C=C(C)C(=O)CCC | 0.000 |
| C=CC(=O)CC(C)C | 0.097 |
| CC(C)(C)CC=C=O | 0.229 |
| CC(=C=O)C(C)(C)C | 0.250 |
| CC(C)C#CCCO | 1.234 |
| CC(C)(C)C#CCO | 1.292 |
| CCC#CCCCO | 1.295 |
| CCCC#CCOC | 1.844 |

C13H18BrFN2O2S (±0.013 eV):

| isomer | ΔH relative to the lowest isomer listed (eV) |
| --- | --- |
| CC(=O)Nc1c(/C=C(\F)C(C)(C)CCCO)nsc1Br | 0.000 |
| CC(=O)Nc1c(/C=C(/F)C(C)(C)CCCO)nsc1Br | 0.276 |